**Electron affinities of radicals, computed (gas phase, 298.15 K, ±0.6 kcal/mol)**

radical: anion, electron affinity (kcal/mol)
- COC(=O)[C]1CCC(C(C)(C)C)CC1: COC(=O)[C-]1CCC(C(C)(C)C)CC1, 34.0